Relaxed molecules, calculated positions (pm). Atoms in no particular order

O1: at (-11.6, 75.4, -178.1)
H2: at (-27.3, -223.5, -330.0)
C3: at (-13.2, -26.6, -268.5)
O4: at (-0.7, -174.4, 116.9)
H5: at (9.1, 247.7, 20.4)
C6: at (-153.3, 160.8, 125.8)
C7: at (-25.5, -157.1, -245.1)
H8: at (-34.4, -200.4, -146.6)
C9: at (-24.7, 40.3, -43.5)
H10: at (-100.8, -36.3, -29.8)
H11: at (-147.4, 353.9, 188.8)
H12: at (235.8, -253.5, 174.3)
N13: at (-184.0, 263.5, 213.2)
H14: at (291.4, -192.8, 16.2)
H15: at (-212.9, 71.4, 139.1)
C16: at (239.6, -167.5, 108.5)
H17: at (294.3, -86.2, 155.8)
H18: at (-3.5, 13.1, -368.5)
C19: at (-54.4, 161.5, 35.9)
C20: at (100.4, -122.3, 76.7)
O21: at (102.9, -15.1, -4.5)
H22: at (-279.9, 267.6, 243.1)

SMILES: C=CO[C@H](/C=C/N)OC(C)=O

C1: at (-266.9, 52.0, -77.0)
C2: at (287.8, -151.0, 212.2)
H3: at (41.9, 279.6, -24.2)
H4: at (-115.7, -18.0, 48.2)
H5: at (91.1, -243.4, -126.3)
C6: at (-126.8, 193.0, 66.2)
C7: at (-376.3, 38.0, -125.5)
H8: at (130.8, 0.4, 54.1)
H9: at (-204.2, 201.3, 141.4)
C10: at (-34.5, 287.5, 51.7)
H11: at (-34.9, 374.6, 115.4)
C12: at (-133.1, 68.2, -17.3)
O13: at (-32.8, 73.1, -116.7)
H14: at (349.7, -218.8, 269.0)
C15: at (-7.4, -52.9, -175.6)
H16: at (-101.8, -103.6, -198.7)
C17: at (142.5, -102.0, 20.0)
C18: at (79.6, -141.3, -91.4)
C19: at (226.6, -189.7, 99.7)
H20: at (239.1, -291.4, 64.1)
H21: at (-472.7, 26.7, -168.7)
H22: at (41.5, -32.1, -270.8)
H23: at (276.6, -50.1, 249.7)

SMILES: C#C[C@H](C=C)OC/C=C/C=C

C1: at (-185.3, -170.8, 63.4)
C2: at (28.0, -50.9, 13.7)
O3: at (-13.8, -35.9, -116.3)
H4: at (-178.5, -220.1, -33.8)
H5: at (177.6, 1.6, 153.8)
O6: at (-274.0, 28.4, -41.5)
H7: at (266.0, 116.2, -187.0)
C8: at (-51.2, -113.7, 100.9)
N9: at (178.1, 150.7, -150.5)
C10: at (162.8, 6.1, 46.1)
H11: at (271.4, 192.4, 37.9)
H12: at (-189.3, 11.4, -86.1)
H13: at (96.2, 210.3, 31.4)
H14: at (47.0, 28.3, -159.4)
C15: at (-293.9, -64.7, 53.7)
H16: at (240.5, -55.7, -0.1)
O17: at (-391.3, -61.8, 123.6)
H18: at (166.0, 244.5, -186.1)
H19: at (-17.6, -122.7, 203.0)
C20: at (179.7, 149.5, -3.3)
H21: at (-218.2, -243.6, 136.8)

SMILES: NCC/C(O)=C/CC(=O)O